Molecules in contact (computed, isolated molecules, best geometry found, against the relaxed molecules far apart, ±0.1 kcal/mol)

| pair | binding energy (kcal/mol) |
| --- | --- |
| Cl[C@@H]1CCN1 with bromomethane (CBr) | 3.8 |

16
Cl[C@@H]1CCN1 and CBr, binding energy 3.8 kcal/mol
Cl 0.152 0.918 3.123
C 0.248 0.659 1.324
C -1.147 0.672 0.689
C -1.077 -0.866 0.785
N 0.389 -0.728 0.950
H 1.022 1.337 0.984
H -1.105 1.031 -0.336
H -1.926 1.182 1.245
H -1.583 -1.253 1.670
H -1.371 -1.437 -0.092
H 0.853 -1.331 1.616
C 1.085 -0.230 -2.413
Br 1.328 1.682 -2.193
H 1.938 -0.601 -2.966
H 0.167 -0.376 -2.968
H 1.028 -0.658 -1.418